# Acidities, calculated (gas phase, 298.15 K, ±2 kJ/mol)

## O=C(CBr)NCc1ccccc1

{"ion_formed": "O=C(CBr)[N-]Cc1ccccc1", "atom": "N", "deprotonation_enthalpy_kj_per_mol": 1460}
{"ion_formed": "O=C([CH-]Br)NCc1ccccc1", "atom": "C", "deprotonation_enthalpy_kj_per_mol": 1517}

## O=C(CC(=O)OO)NCCO

{"ion_formed": "O=C([CH-]C(=O)OO)NCCO", "atom": "C", "deprotonation_enthalpy_kj_per_mol": 1385}
{"ion_formed": "O=C(CC(=O)OO)[N-]CCO", "atom": "N", "deprotonation_enthalpy_kj_per_mol": 1390}
{"ion_formed": "O=C(CC(=O)O[O-])NCCO", "atom": "O", "deprotonation_enthalpy_kj_per_mol": 1440}

## O=C(CC(F)(F)F)NCC1CC1

{"ion_formed": "O=C(CC(F)(F)F)[N-]CC1CC1", "atom": "N", "deprotonation_enthalpy_kj_per_mol": 1461}
{"ion_formed": "O=C([CH-]C(F)(F)F)NCC1CC1", "atom": "C", "deprotonation_enthalpy_kj_per_mol": 1488}

## O=C(CC(F)(F)F)NCCc1ccccc1

{"ion_formed": "O=C(CC(F)(F)F)[N-]CCc1ccccc1", "atom": "N", "deprotonation_enthalpy_kj_per_mol": 1458}
{"ion_formed": "O=C([CH-]C(F)(F)F)NCCc1ccccc1", "atom": "C", "deprotonation_enthalpy_kj_per_mol": 1478}

## O=C(CC(F)(F)F)NCF

{"ion_formed": "O=C(CC(F)(F)F)[N-]CF", "atom": "N", "deprotonation_enthalpy_kj_per_mol": 1436}
{"ion_formed": "O=C([CH-]C(F)(F)F)NCF", "atom": "C", "deprotonation_enthalpy_kj_per_mol": 1463}

## O=C(CC(F)(F)F)NCc1ccccc1

{"ion_formed": "O=C(CC(F)(F)F)[N-]Cc1ccccc1", "atom": "N", "deprotonation_enthalpy_kj_per_mol": 1450}
{"ion_formed": "O=C([CH-]C(F)(F)F)NCc1ccccc1", "atom": "C", "deprotonation_enthalpy_kj_per_mol": 1477}

## O=C(CC1CC1)NCC1CC1

{"ion_formed": "O=C(CC1CC1)[N-]CC1CC1", "atom": "N", "deprotonation_enthalpy_kj_per_mol": 1497}
{"ion_formed": "O=C([CH-]C1CC1)NCC1CC1", "atom": "C", "deprotonation_enthalpy_kj_per_mol": 1563}

## O=C(CC1CC1)NCCO

{"ion_formed": "O=C(CC1CC1)[N-]CCO", "atom": "N", "deprotonation_enthalpy_kj_per_mol": 1467}
{"ion_formed": "O=C(CC1CC1)NCC[O-]", "atom": "O", "deprotonation_enthalpy_kj_per_mol": 1517}
{"ion_formed": "O=C([CH-]C1CC1)NCCO", "atom": "C", "deprotonation_enthalpy_kj_per_mol": 1526}

## O=C(CC1CC1)NCCc1ccccc1

{"ion_formed": "O=C(CC1CC1)[N-]CCc1ccccc1", "atom": "N", "deprotonation_enthalpy_kj_per_mol": 1491}
{"ion_formed": "O=C([CH-]C1CC1)NCCc1ccccc1", "atom": "C", "deprotonation_enthalpy_kj_per_mol": 1552}

## O=C(CC1CC1)NCCl

{"ion_formed": "O=C(CC1CC1)[N-]CCl", "atom": "N", "deprotonation_enthalpy_kj_per_mol": 1457}
{"ion_formed": "O=C([CH-]C1CC1)NCCl", "atom": "C", "deprotonation_enthalpy_kj_per_mol": 1518}

## O=C(CC1CO1)NCB(O)O

{"ion_formed": "O=C(CC1CO1)NCB([O-])O", "atom": "O", "deprotonation_enthalpy_kj_per_mol": 1435}
{"ion_formed": "O=C(CC1CO1)[N-]CB(O)O", "atom": "N", "deprotonation_enthalpy_kj_per_mol": 1442}
{"ion_formed": "O=C([CH-]C1CO1)NCB(O)O", "atom": "C", "deprotonation_enthalpy_kj_per_mol": 1486}